# Geometry of C#CC[C@H](O)CN, C5H9NO (computed, isolated molecules, Å, at the energy minimum)

Rotational constants (GHz): 4.595, 1.603, 1.258

16
C#CC[C@H](O)CN
C 0.115 2.975 -0.816
C 0.273 1.814 -1.100
C 0.465 0.399 -1.410
C 0.562 -0.463 -0.159
O 0.848 -1.777 -0.587
C -0.718 -0.455 0.659
N -0.572 -1.431 1.741
H -0.022 4.000 -0.581
H 1.380 0.270 -1.988
H -0.359 0.033 -2.024
H 1.381 -0.083 0.466
H 0.599 -2.340 0.158
H -1.536 -0.783 0.016
H -0.934 0.561 0.999
H -0.013 -1.047 2.492
H -1.469 -1.673 2.135